A relaxed molecule, calculated positions (Å). Atoms in the order of the SMILES, hydrogens last

Positions:
C1 -0.84 -0.78 -1.11
S2 -0.87 0.83 -0.30
O3 -2.18 0.95 0.37
C4 0.29 0.41 0.98
C5 1.61 0.49 0.87
Cl6 2.40 0.91 -0.61
H7 0.16 -0.96 -1.49
H8 -1.56 -0.73 -1.93
H9 -1.14 -1.54 -0.39
H10 -0.18 0.14 1.92
H11 2.29 0.28 1.68

Bonds of each atom but hydrogen, with their lengths:
C1: S2 1.80, H7 1.08, H8 1.09, H9 1.09
S2: C1 1.80, O3 1.48, C4 1.78
O3: S2 1.48
C4: S2 1.78, C5 1.33, H10 1.09
C5: C4 1.33, Cl6 1.73, H11 1.08
Cl6: C5 1.73

Double bonds: S2=O3, C4=C5

SMILES: C[S@@](=O)/C=C\Cl